**Tautomeric equilibria, calculated (gas phase, 298.15 K, machine-learned potential, ±0.5 kcal/mol)**

| tautomer A | tautomer B | ΔH (A to B) (kcal/mol) | ΔG (A to B) (kcal/mol) |
| --- | --- | --- | --- |
| CC(C)c1cccc(N=C(O)CN)c1 | CC(C)c1cccc(NC(=O)CN)c1 | -13.3 | -12.8 |
| CC(C)c1cccc(NC(O)=CN)c1 | CC(C)c1cccc(NC(=O)CN)c1 | -23.7 | -23.5 |
| CC(C)c1cccc(NC(O)C=N)c1 | CC(C)c1cccc(NC(=O)CN)c1 | -22.4 | -22.6 |
| C#CCCC(C)=O | C#CCCC(=C)O | 12.0 | 12.9 |
| C#CCC=C(C)O | C#CCCC(=C)O | 1.6 | 1.4 |
| C=CC(CCl)N=CC | C=CNC(C=C)CCl | 5.6 | 6.5 |